Computed electron affinities of radicals (gas phase, 298.15 K, from a machine-learned potential, ±0.5 kcal/mol)

radical: anion; electron affinity (kcal/mol)
- [CH2]C(=O)NCC(O)CNC(C)=O: [CH2-]C(=O)NCC(O)CNC(C)=O; 51.7
- CC(=O)[N]CC(O)CNC(C)=O: CC(=O)[N-]CC(O)CNC(C)=O; 77.5
- CC(=O)NCC([O])CNC(C)=O: CC(=O)NCC([O-])CNC(C)=O; 62.3
- [C]#Cc1ccnc(C#N)n1: [C-]#Cc1ccnc(C#N)n1; 96.5